Conformers, calculated (isolated molecules, atoms numbered as in the SMILES, hydrogens last, ±0.1 kcal/mol)

CC(=O)O/C=C/[C@H](C=O)C1CCC1

conformer,shape,relative energy (kcal/mol)
1,C1-C2-O4-C5 179°; C2-O4-C5-C6 176°; C5-C6-C7-C8 -116°; C6-C7-C8-O9 -115°; C6-C7-C10-C11 -67°,0.00
2,C1-C2-O4-C5 -179°; C2-O4-C5-C6 177°; C5-C6-C7-C8 -113°; C6-C7-C8-O9 -114°; C6-C7-C10-C11 -70°,0.83
3,C1-C2-O4-C5 179°; C2-O4-C5-C6 177°; C5-C6-C7-C8 -114°; C6-C7-C8-O9 -125°; C6-C7-C10-C11 50°,0.94
4,C1-C2-O4-C5 -179°; C2-O4-C5-C6 -178°; C5-C6-C7-C8 -114°; C6-C7-C8-O9 -124°; C6-C7-C10-C11 -54°,1.56
5,C1-C2-O4-C5 179°; C2-O4-C5-C6 180°; C5-C6-C7-C8 -128°; C6-C7-C8-O9 -27°; C6-C7-C10-C11 169°,1.98

CC(=O)O/C=C\[C@H](C=O)C1CCC1

conformer,shape,relative energy (kcal/mol)
1,C1-C2-O4-C5 179°; C2-O4-C5-C6 -179°; C5-C6-C7-C8 -113°; C6-C7-C8-O9 -117°; C6-C7-C10-C11 -172°,0.00
2,C1-C2-O4-C5 -179°; C2-O4-C5-C6 -177°; C5-C6-C7-C8 -146°; C6-C7-C8-O9 -9°; C6-C7-C10-C11 -55°,0.32
3,C1-C2-O4-C5 -179°; C2-O4-C5-C6 178°; C5-C6-C7-C8 -117°; C6-C7-C8-O9 132°; C6-C7-C10-C11 -67°,0.45
4,C1-C2-O4-C5 -179°; C2-O4-C5-C6 -179°; C5-C6-C7-C8 39°; C6-C7-C8-O9 -140°; C6-C7-C10-C11 -54°,0.59
5,C1-C2-O4-C5 -180°; C2-O4-C5-C6 -177°; C5-C6-C7-C8 -115°; C6-C7-C8-O9 -116°; C6-C7-C10-C11 -168°,0.68

CC(=O)O/C=C\C(C=O)C=O

conformer,shape,relative energy (kcal/mol)
1,C1-C2-O4-C5 -180°; C2-O4-C5-C6 180°; C5-C6-C7-C8 -59°; C6-C7-C8-O9 169°; C6-C7-C10-O11 -4°,0.00
2,C1-C2-O4-C5 -180°; C2-O4-C5-C6 177°; C5-C6-C7-C8 79°; C6-C7-C8-O9 126°; C6-C7-C10-O11 0°,0.69
3,C1-C2-O4-C5 -178°; C2-O4-C5-C6 -172°; C5-C6-C7-C8 -79°; C6-C7-C8-O9 -111°; C6-C7-C10-O11 -139°,0.87
4,C1-C2-O4-C5 -178°; C2-O4-C5-C6 179°; C5-C6-C7-C8 -130°; C6-C7-C8-O9 124°; C6-C7-C10-O11 120°,1.49
5,C1-C2-O4-C5 179°; C2-O4-C5-C6 -177°; C5-C6-C7-C8 -112°; C6-C7-C8-O9 -119°; C6-C7-C10-O11 -122°,1.49

CC(=O)O/C=C\[C@H](C=O)CC#N

conformer,shape,relative energy (kcal/mol)
1,C1-C2-O4-C5 171°; C2-O4-C5-C6 -162°; C5-C6-C7-C8 -144°; C6-C7-C8-O9 -124°; C6-C7-C10-C11 -66°,0.00
2,C1-C2-O4-C5 -177°; C2-O4-C5-C6 -170°; C5-C6-C7-C8 46°; C6-C7-C8-O9 -139°; C6-C7-C10-C11 -61°,0.56
3,C1-C2-O4-C5 180°; C2-O4-C5-C6 -176°; C5-C6-C7-C8 -96°; C6-C7-C8-O9 -134°; C6-C7-C10-C11 53°,1.19
4,C1-C2-O4-C5 -180°; C2-O4-C5-C6 -177°; C5-C6-C7-C8 -105°; C6-C7-C8-O9 -110°; C6-C7-C10-C11 -171°,1.43

CC(=O)O/C=C/[C@H](C=O)CC(=O)O

conformer,shape,relative energy (kcal/mol)
1,C1-C2-O4-C5 179°; C2-O4-C5-C6 177°; C5-C6-C7-C8 -111°; C6-C7-C8-O9 -110°; C6-C7-C10-C11 -173°,0.00
2,C1-C2-O4-C5 -177°; C2-O4-C5-C6 -172°; C5-C6-C7-C8 -119°; C6-C7-C8-O9 -126°; C6-C7-C10-C11 -73°,0.52
3,C1-C2-O4-C5 180°; C2-O4-C5-C6 178°; C5-C6-C7-C8 -114°; C6-C7-C8-O9 -146°; C6-C7-C10-C11 63°,0.58
4,C1-C2-O4-C5 180°; C2-O4-C5-C6 179°; C5-C6-C7-C8 -111°; C6-C7-C8-O9 -142°; C6-C7-C10-C11 65°,0.59
5,C1-C2-O4-C5 -179°; C2-O4-C5-C6 -179°; C5-C6-C7-C8 116°; C6-C7-C8-O9 -122°; C6-C7-C10-C11 -171°,1.03

CC(=O)O/C=C\[C@H](C=O)CC(=O)O

conformer,shape,relative energy (kcal/mol)
1,C1-C2-O4-C5 -180°; C2-O4-C5-C6 -175°; C5-C6-C7-C8 -104°; C6-C7-C8-O9 -114°; C6-C7-C10-C11 -174°,0.00
2,C1-C2-O4-C5 -178°; C2-O4-C5-C6 -170°; C5-C6-C7-C8 49°; C6-C7-C8-O9 -132°; C6-C7-C10-C11 -168°,0.38
3,C1-C2-O4-C5 178°; C2-O4-C5-C6 -179°; C5-C6-C7-C8 47°; C6-C7-C8-O9 -134°; C6-C7-C10-C11 -167°,0.40
4,C1-C2-O4-C5 179°; C2-O4-C5-C6 -177°; C5-C6-C7-C8 -110°; C6-C7-C8-O9 -120°; C6-C7-C10-C11 -179°,1.56
5,C1-C2-O4-C5 -178°; C2-O4-C5-C6 -172°; C5-C6-C7-C8 47°; C6-C7-C8-O9 -136°; C6-C7-C10-C11 -175°,1.64